Reaction enthalpies from bond strengths, calculated (isolated molecules, 298.15 K, bond dissociation enthalpies in kcal/mol, ±0.5 kcal/mol)

C=Cc1ncc(C(=O)O)cn1 + [H][H] → O=CO + C=Cc1ncccn1; broken C-C in C=Cc1ncc(C(=O)O)cn1 107.6, H-H in [H][H] 104.1; formed C-H in O=CO 98.4, C-H in C=Cc1ncccn1 114.7; ΔH 211.7 - 213.1 = -1.4 kcal/mol

COC(=O)c1nc(C(C)(C)C)co1 + [H][H] → C + COC(=O)c1nc(C(C)C)co1; broken C-C in COC(=O)c1nc(C(C)(C)C)co1 77.7, H-H in [H][H] 104.1; formed C-H in C 104.7, C-H in COC(=O)c1nc(C(C)C)co1 86.9; ΔH 181.8 - 191.6 = -9.8 kcal/mol